## Computed effects of one substituent (isolated molecules, 298.15 K, from a machine-learned potential, ±2 kJ/mol)

### Bond dissociation enthalpy

substituent: molecule; product; bond dissociation enthalpy (kJ/mol)
chloro: COC(C)(O)CCl; C[O] + C[C](O)CCl; 365
fluoro: COC(C)(O)CF; C[O] + C[C](O)CF; 369
vinyl: C=CCC(C)(O)OC; C=CC[C](C)O + C[O]; 375
phenyl: COC(C)(O)Cc1ccccc1; C[O] + C[C](O)Cc1ccccc1; 375
H: COC(C)(C)O; C[O] + C[C](C)O; 376
cyano: COC(C)(O)CC#N; C[O] + C[C](O)CC#N; 377
hydroxy: COC(C)(O)CO; C[O] + C[C](O)CO; 379
dihydroxyboryl: COC(C)(O)CB(O)O; C[O] + C[C](O)CB(O)O; 379

substituent: molecule; product; bond dissociation enthalpy (kJ/mol)
tert-butyl: CC(C)(C)c1cccc2ccc(N)cc12; CC(C)(C)c1c[c]cc2ccc(N)cc12 + [H]; 472
benzyl: Nc1ccc2cccc(Cc3ccccc3)c2c1; Nc1ccc2c[c]cc(Cc3ccccc3)c2c1 + [H]; 472
carbamoyl: NC(=O)c1cccc2ccc(N)cc12; NC(=O)c1c[c]cc2ccc(N)cc12 + [H]; 474
chloro: Nc1ccc2cccc(Cl)c2c1; Nc1ccc2c[c]cc(Cl)c2c1 + [H]; 474
fluoro: Nc1ccc2cccc(F)c2c1; Nc1ccc2c[c]cc(F)c2c1 + [H]; 474
acetoxy: CC(=O)Oc1cccc2ccc(N)cc12; CC(=O)Oc1c[c]cc2ccc(N)cc12 + [H]; 474
acetyl: CC(=O)c1cccc2ccc(N)cc12; CC(=O)c1c[c]cc2ccc(N)cc12 + [H]; 474
formyl: Nc1ccc2cccc(C=O)c2c1; Nc1ccc2c[c]cc(C=O)c2c1 + [H]; 475

### Proton affinity

substituent: molecule; product; proton affinity (kJ/mol)
nitro: O=[N+]([O-])CSCCl; O=[N+]([O-])C[SH+]CCl; 736
fluoro: FCSCCl; FC[SH+]CCl; 756
formyl: O=CCSCCl; O=CC[SH+]CCl; 790
methoxy: COCSCCl; COC[SH+]CCl; 798
acetyl: CC(=O)CSCCl; CC(=O)C[SH+]CCl; 811
ethyl: CCCSCCl; CCC[SH+]CCl; 815
phenyl: ClCSCc1ccccc1; ClC[SH+]Cc1ccccc1; 819
acetamido: CC(=O)NCSCCl; CC(=O)NC[SH+]CCl; 822